Computed electron affinities of radicals (gas phase, 298.15 K, machine-learned potential, ±0.6 kcal/mol)

| radical | anion | electron affinity (kcal/mol) |
| --- | --- | --- |
| NC(=O)c1cc(C[O])cc(C(=O)O)n1 | NC(=O)c1cc(C[O-])cc(C(=O)O)n1 | 65.8 |
| [NH]C(=O)c1cc(C(F)(F)F)cc(Cl)n1 | [NH-]C(=O)c1cc(C(F)(F)F)cc(Cl)n1 | 79.7 |
| [NH]C(=O)c1cc(CO)cc(C(=O)O)n1 | [NH-]C(=O)c1cc(CO)cc(C(=O)O)n1 | 83.1 |
| [NH]C(=O)c1cc(C=O)nc(C(F)(F)F)c1 | [NH-]C(=O)c1cc(C=O)nc(C(F)(F)F)c1 | 89.0 |
| NC(=O)c1cc(CO)cc(C([O])=O)n1 | NC(=O)c1cc(CO)cc(C(=O)[O-])n1 | 90.9 |